## Reaction thermochemistry, computed (isolated molecules, 298.15 K, ±3 kJ/mol)

| reaction | type | ΔH (kJ/mol) |
| --- | --- | --- |
| O=[N+]([O-])c1onnc1F + 3 [H][H] → Nc1onnc1F + 2 O | reduction of the nitro group with hydrogen | -530.4 |
| C=CCS(=O)(=O)NCCC + C → C=CC + CCCNS(C)(=O)=O | exchange of groups with methane | 12.8 |
| Cc1ccnc(Cc2cscc2S(N)(=O)=O)c1 + ClCl → Cc1ccnc(C(Cl)c2cscc2S(N)(=O)=O)c1 + Cl | chlorination of a saturated carbon | -103.3 |
| NC1CCC(Cl)CC1F + O → NC1CCC(O)CC1F + Cl | exchange of chlorine for hydroxyl | 22.6 |